Calculated enthalpies of isomers (gas phase, 298.15 K)

C11H16OS (±0.6 kcal/mol)

isomer: enthalpy above the lowest of these (kcal/mol)
OC[C@@H](CC1CCC1)c1cccs1: 27.0
COC[C@@H]1CC[C@H](c2cccs2)C1: 18.2
CC(C)(C)/C=C(\O)Cc1cccs1: 13.9
CC(C)[C@@H](c1ccccc1)[S@@](C)=O: 13.5
COc1ccc(CCCSC)cc1: 12.9
CC(C)(C)C[C@@H](C=O)c1cccs1: 9.1
CSC[C@@H](CO)Cc1ccccc1: 5.7
CC(=O)Cc1ccc(C(C)(C)C)s1: 0.0

C7H12O (±0.18 kcal/mol)

C=C/C=C(/C)COC: 0.7
C=C/C=C(\C)COC: 0.0

C5H10N2O3S (±0.2 kcal/mol)

NCO/N=C\[C@@]1(O)CSCO1: 1.8
NCO/N=C/[C@@]1(O)CSCO1: 0.0

C8H11NO4S3 (±0.7 kcal/mol)

CS(=O)(=O)c1cccc(S(=O)(=O)NCS)c1: 2.5
CS(=O)(=O)CNS(=O)(=O)c1cccc(S)c1: 0.0

C10H14N2 (±0.2 kcal/mol)

C=CC[C@@H](C=C)N/C=C\CC#N: 1.1
C=CC[C@@H](C=C)N/C=C/CC#N: 0.0

C10H15N3OSi (±0.7 kcal/mol)

CCOc1nncc(C#C[Si](C)(C)C)n1: 43.2
C[Si](C)(C)C(=O)c1cnnc2c1CCN2: 15.8
C[Si](C)(C)N(O)c1cc2ccncc2[nH]1: 6.1
Cn1nnc2c([Si](C)(C)C)c(O)ccc21: 0.0

C15H30N2 (±0.3 kcal/mol)

CC(C)(C)[C@@H]1CCC[C@]2(N)CCCN[C@@H]2CC1: 2.5
CC(C)(C)[C@@H]1CCC[C@@]2(N)CCCN[C@H]2CC1: 1.4
CC(C)(C)[C@@H]1CCC[C@@]2(N)CCCN[C@@H]2CC1: 1.2
CC(C)(C)[C@@H]1CCC[C@]2(N)CCCN[C@H]2CC1: 0.0

CH6OSi (±0.17 kcal/mol)

OC[SiH3]: 49.6
CO[SiH3]: 24.5
C[SiH2]O: 0.0